Tautomeric equilibria, computed (gas phase, 298.15 K, ±2 kJ/mol)

{"tautomer_a": "O=[N+]([O-])C1CC(C2CC2)CC=C1O", "tautomer_b": "O=C1CCC(C2CC2)CC1[N+](=O)[O-]", "delta_h_a_to_b_kj_per_mol": -24, "delta_g_a_to_b_kj_per_mol": -26}
{"tautomer_a": "O=C1CCC(C2CC2)CC1=[N+]([O-])O", "tautomer_b": "O=C1CCC(C2CC2)CC1[N+](=O)[O-]", "delta_h_a_to_b_kj_per_mol": -5, "delta_g_a_to_b_kj_per_mol": -8}
{"tautomer_a": "[O-][N+](O)=C1CC(C2CC2)CC=C1O", "tautomer_b": "O=C1CCC(C2CC2)CC1[N+](=O)[O-]", "delta_h_a_to_b_kj_per_mol": -47, "delta_g_a_to_b_kj_per_mol": -49}
{"tautomer_a": "O=[N+]([O-])C1=C(O)CCC(C2CC2)C1", "tautomer_b": "O=C1CCC(C2CC2)CC1[N+](=O)[O-]", "delta_h_a_to_b_kj_per_mol": 9, "delta_g_a_to_b_kj_per_mol": 6}
{"tautomer_a": "OC1=C(c2ccccc2)CC(C2CC2)CC1", "tautomer_b": "O=C1CCC(C2CC2)CC1c1ccccc1", "delta_h_a_to_b_kj_per_mol": -22, "delta_g_a_to_b_kj_per_mol": -23}
{"tautomer_a": "OC1=CCC(C2CC2)CC1c1ccccc1", "tautomer_b": "O=C1CCC(C2CC2)CC1c1ccccc1", "delta_h_a_to_b_kj_per_mol": -36, "delta_g_a_to_b_kj_per_mol": -36}
{"tautomer_a": "OCC1CC=C(O)CC1", "tautomer_b": "O=C1CCC(CO)CC1", "delta_h_a_to_b_kj_per_mol": -39, "delta_g_a_to_b_kj_per_mol": -40}